# Computed enthalpies of homolysis (gas phase, 298.15 K, some bonds left out, ±0.02 eV)

## NC(O)CC(F)F

bond	radicals formed	enthalpy of homolysis (eV)
C-F	NC(O)C[CH]F + [F]	5.274
O-H	NC([O])CC(F)F + [H]	4.652
C-H	NC(O)[CH]C(F)F + [H]	4.488
N-H	[NH]C(O)CC(F)F + [H]	4.436
C-H	NC(O)C[C](F)F + [H]	4.429
C-C	[CH2]C(N)O + F[CH]F	4.206
C-O	N[CH]CC(F)F + [OH]	4.086
C-H	N[C](O)CC(F)F + [H]	4.067
C-C	N[CH]O + [CH2]C(F)F	3.882
C-N	[NH2] + O[CH]CC(F)F	3.823

## O=[N+]([O-])NCCCS

bond	radicals formed	enthalpy of homolysis (eV)
N-H	O=[N+]([O-])[N]CCCS + [H]	4.381
C-H	O=[N+]([O-])NC[CH]CS + [H]	4.240
C-H	O=[N+]([O-])N[CH]CCS + [H]	4.064
C-H	O=[N+]([O-])NCC[CH]S + [H]	4.031
C-N	[NH][N+](=O)[O-] + [CH2]CCS	3.981
S-H	O=[N+]([O-])NCCC[S] + [H]	3.793
C-C	[CH2]CN[N+](=O)[O-] + [CH2]S	3.681
C-C	[CH2]N[N+](=O)[O-] + [CH2]CS	3.638
C-S	[CH2]CCN[N+](=O)[O-] + [SH]	3.250
N-N	O=[N+][O-] + [NH]CCCS	2.222

## C#CCCN(C)N=O

bond	radicals formed	enthalpy of homolysis (eV)
C-H	[C]#CCCN(C)N=O + [H]	5.790
C-C	[C]#C + [CH2]CN(C)N=O	5.416
C-H	C#CC[CH]N(C)N=O + [H]	3.937
C-H	C#CCCN([CH2])N=O + [H]	3.893
C-H	C#C[CH]CN(C)N=O + [H]	3.869
C-N	C#CC[CH2] + C[N]N=O	3.017
C-N	C#CCC[N]N=O + [CH3]	2.965
C-C	C#C[CH2] + [CH2]N(C)N=O	2.929
N-N	C#CCC[N]C + [N]=O	1.947

## O=C(CC1CO1)NO

bond	radicals formed	enthalpy of homolysis (eV)
C-H	O=C(CC1[CH]O1)NO + [H]	4.551
C-H	O=C(C[C]1CO1)NO + [H]	4.471
C-H	O=C([CH]C1CO1)NO + [H]	4.049
C-C	[CH2]C(=O)NO + [CH]1CO1	4.047
N-H	O=C(CC1CO1)[N]O + [H]	3.782
C-N	O=[C]CC1CO1 + [NH]O	3.484
O-H	[O]NC(=O)CC1CO1 + [H]	3.476
N-O	[NH]C(=O)CC1CO1 + [OH]	3.143

## C=CCC(=O)NCC(C)=O

bond	radicals formed	enthalpy of homolysis (eV)
C-H	[CH]=CCC(=O)NCC(C)=O + [H]	4.819
N-H	C=CCC(=O)[N]CC(C)=O + [H]	4.785
C-H	C=[C]CC(=O)NCC(C)=O + [H]	4.668
C-N	C=CC[C]=O + CC(=O)C[NH]	4.240
C-C	[CH]=C + [CH2]C(=O)NCC(C)=O	4.186
C-H	[CH2]C(=O)CNC(=O)CC=C + [H]	4.178
C-N	C=CCC([NH])=O + [CH2]C(C)=O	4.010
C-C	C=CCC(=O)NC[C]=O + [CH3]	3.793
C-H	C=C[CH]C(=O)NCC(C)=O + [H]	3.537
C-C	[CH2]NC(=O)CC=C + C[C]=O	3.367
C-C	[CH2]C=C + CC(=O)CN[C]=O	3.187

## COC(=O)COC(=O)C(N)SC

bond	radicals formed	enthalpy of homolysis (eV)
N-H	COC(=O)COC(=O)C([NH])SC + [H]	4.435
C-O	COC(=O)C[O] + CSC(N)[C]=O	4.415
C-H	[CH2]OC(=O)COC(=O)C(N)SC + [H]	4.370
C-O	C[O] + CSC(N)C(=O)OC[C]=O	4.316
C-H	[CH2]SC(N)C(=O)OCC(=O)OC + [H]	4.135
C-H	COC(=O)[CH]OC(=O)C(N)SC + [H]	4.072
C-C	CO[C]=O + [CH2]OC(=O)C(N)SC	3.927
C-O	[CH3] + CSC(N)C(=O)OCC([O])=O	3.850
C-C	COC(=O)CO[C]=O + CS[CH]N	3.658
C-H	COC(=O)COC(=O)[C](N)SC + [H]	3.436
C-S	COC(=O)COC(=O)C(N)[S] + [CH3]	3.258
C-N	COC(=O)COC(=O)[CH]SC + [NH2]	3.202
C-S	COC(=O)COC(=O)[CH]N + C[S]	2.337

## Cc1ccc(C(C)(C)C)cc1Oc1ccc(C=O)nc1N

bond	radicals formed	enthalpy of homolysis (eV)
C-H	Cc1ccc(C(C)(C)C)cc1Oc1c[c]c(C=O)nc1N + [H]	5.015
C-H	Cc1ccc(C(C)(C)C)cc1Oc1[c]cc(C=O)nc1N + [H]	4.937
C-H	Cc1ccc(C(C)(C)C)[c]c1Oc1ccc(C=O)nc1N + [H]	4.919
C-H	Cc1[c]cc(C(C)(C)C)cc1Oc1ccc(C=O)nc1N + [H]	4.878
C-H	Cc1c[c]c(C(C)(C)C)cc1Oc1ccc(C=O)nc1N + [H]	4.855
C-N	Cc1ccc(C(C)(C)C)cc1Oc1[c]nc(C=O)cc1 + [NH2]	4.621
C-C	[CH3] + CC(C)(C)c1cc[c]c(Oc2ccc(C=O)nc2N)c1	4.612
C-H	[CH2]C(C)(C)c1ccc(C)c(Oc2ccc(C=O)nc2N)c1 + [H]	4.445
C-C	Cc1cc[c]cc1Oc1ccc(C=O)nc1N + C[C](C)C	4.308
N-H	Cc1ccc(C(C)(C)C)cc1Oc1ccc(C=O)nc1[NH] + [H]	4.202
C-C	Cc1ccc(C(C)(C)C)cc1Oc1cc[c]nc1N + [CH]=O	4.180
C-H	Cc1ccc(C(C)(C)C)cc1Oc1ccc([C]=O)nc1N + [H]	4.026
C-H	[CH2]c1ccc(C(C)(C)C)cc1Oc1ccc(C=O)nc1N + [H]	3.906
C-O	Cc1ccc(C(C)(C)C)cc1[O] + Nc1[c]ccc(C=O)n1	3.508
C-C	C[C](C)c1ccc(C)c(Oc2ccc(C=O)nc2N)c1 + [CH3]	3.287
C-O	Cc1[c]cc(C(C)(C)C)cc1 + Nc1nc(C=O)ccc1[O]	3.183